**Computed isomers (isolated molecules, 298.15 K)**

C5H5F2N3O (±0.5 kcal/mol):

isomer: relative enthalpy (kcal/mol)
- O=C(NC(F)F)c1cnc[nH]1: 0.0
- Nc1cc(OC(F)F)ncn1: 2.5
- FC(F)COc1cncnn1: 51.4
- COC(F)(F)c1nccnn1: 51.8
- ONc1cncnc1C(F)F: 58.1
- Cn1ncc(F)c1/C(F)=N/O: 78.6

C4H2BrN3O4 (±0.2 kcal/mol):

- O=[N+]([O-])c1noc(Br)c1/C=N/O: 0.0
- O=[N+]([O-])c1noc(Br)c1/C=N\O: 0.5

C11H14N2O (±0.6 kcal/mol):

- COc1ccc([C@@H](N)CCC#N)cc1: 0.0
- O/N=C(\Cc1ccncc1)C1CCC1: 41.6
- O/N=C(\CC1CCC1)c1ccncc1: 42.1

C12H17NO (±0.2 kcal/mol):

- CC(C)/C(CCc1ccccc1)=N/O: 0.0
- CC(C)/C(CCc1ccccc1)=N\O: 2.2

C20H38N4 (±1 kcal/mol):

- CC(C)[C@@H]1CN[C@@]23NCCCCC[C@@H]2[C@@H](CN[C@@H]2CCCN2)C[C@@H]13: 0.0
- C1CC[C@@H]([C@@H](NCN2CCC[C@H]3CCCC[C@@H]32)NC2CCC2)NC1: 10.3

C4H4N2O5 (±0.2 kcal/mol):

- O=C1NC(=O)[C@@H]([N+](=O)[O-])[C@@H]1O: 0.0
- O=C1NC(=O)[C@H](O)[C@@H]1[N+](=O)[O-]: 1.1

C16H17N3O3S (±0.3 kcal/mol):

- C[C@@H](c1ccc(Cc2ccncc2)cc1[N+](=O)[O-])[C@@H](S)/C=N/O: 0.0
- C[C@@H](c1ccc(Cc2ccncc2)cc1[N+](=O)[O-])[C@H](S)/C=N/O: 0.3
- C[C@@H](c1ccc(Cc2ccncc2)cc1[N+](=O)[O-])[C@@H](S)/C=N\O: 0.8
- C[C@@H](c1ccc(Cc2ccncc2)cc1[N+](=O)[O-])[C@H](S)/C=N\O: 1.4

C9H6ClF2N5O2S (±0.3 kcal/mol):

- CC(F)(F)[C@@]1(C(=O)c2nnon2)c2nnsc2C[C@@H]1Cl: 0.0
- CC(F)(F)[C@@]1(C(=O)c2nnon2)c2nnsc2C[C@H]1Cl: 3.6